Isomers of C10H21N5O2, computed (gas phase, 298.15 K, ±0.3 kcal/mol):

isomer: ΔH relative to the lowest isomer listed (kcal/mol)
- CN1CCNC[C@H](C(N)=O)[C@@H]1N(C)CC(N)=O: 0.0
- CN1CCNC[C@H](C(N)=O)[C@H]1N(C)CC(N)=O: 0.2